# Conformers of O=Cc1nc(C2CC2)cs1, calculated (isolated molecules, atoms numbered as in the SMILES, hydrogens last, from a machine-learned potential, ±0.4 kJ/mol)

| conformer | shape | relative energy (kJ/mol) |
| --- | --- | --- |
| 1 | O1-C2-C3-N4 180°; N4-C5-C6-C7 35° | 0.0 |
| 2 | O1-C2-C3-N4 -180°; N4-C5-C6-C7 -144° | 7.5 |
| 3 | O1-C2-C3-N4 0°; N4-C5-C6-C7 -144° | 24.4 |
| 4 | O1-C2-C3-N4 0°; N4-C5-C6-C7 -110° | 29.0 |

17
O=Cc1nc(C2CC2)cs1 conformer 1, 0.0 kJ/mol
O 2.0143 -1.1830 -3.7180
C 1.9049 -0.6074 -2.6600
C 0.7148 -0.7118 -1.8019
N 0.6139 -0.0824 -0.6591
C -0.5891 -0.3515 -0.0652
C -0.9250 0.2559 1.2332
C -0.4380 1.6513 1.5340
C 0.1729 0.4841 2.2416
C -1.3945 -1.1990 -0.7843
S -0.6398 -1.6735 -2.2382
H 2.6917 0.0450 -2.2532
H -1.8956 -0.0180 1.6203
H 0.1527 2.1248 0.7647
H -1.1009 2.2988 2.0864
H -0.0713 0.3282 3.2809
H 1.1663 0.1896 1.9400
H -2.3775 -1.5512 -0.5211

17
O=Cc1nc(C2CC2)cs1 conformer 2, 7.5 kJ/mol
O -3.7500 -2.5554 1.0484
C -2.9611 -1.7162 1.4178
C -1.8535 -1.2271 0.5837
N -1.0026 -0.3223 0.9985
C -0.0754 -0.0509 0.0309
C 0.9758 0.9459 0.3064
C 1.4680 1.8471 -0.7984
C 2.3559 0.7633 -0.2730
C -0.2452 -0.7720 -1.1280
S -1.5890 -1.8115 -1.0084
H -3.0104 -1.2501 2.4130
H 0.9086 1.3717 1.2957
H 1.0209 1.7099 -1.7719
H 1.7016 2.8683 -0.5410
H 2.5111 -0.1094 -0.8901
H 3.1962 1.0437 0.3425
H 0.3492 -0.7352 -2.0260

17
O=Cc1nc(C2CC2)cs1 conformer 3, 24.4 kJ/mol
O -3.6485 -0.8122 -2.1997
C -2.7251 -0.1130 -2.5323
C -1.5138 0.1057 -1.7154
N -1.2755 -0.4234 -0.5444
C -0.0668 -0.0131 -0.0615
C 0.3776 -0.5039 1.2553
C 1.1665 0.4030 2.1667
C 1.8425 -0.7575 1.5085
C 0.6198 0.8462 -0.8909
S -0.2704 1.1446 -2.3056
H -2.7252 0.4267 -3.4957
H -0.3284 -1.1765 1.7168
H 1.3818 1.3944 1.7966
H 0.9632 0.3432 3.2244
H 2.1006 -1.6100 2.1169
H 2.5192 -0.5560 0.6912
H 1.5824 1.3019 -0.7309

17
O=Cc1nc(C2CC2)cs1 conformer 4, 29.0 kJ/mol
O -2.4045 1.7604 -2.7147
C -2.1802 2.2209 -1.6240
C -1.2058 1.6547 -0.6678
N -0.4588 0.6026 -0.8685
C 0.3276 0.3495 0.2193
C 1.2754 -0.7904 0.2210
C 0.9962 -1.9832 1.1009
C 0.8458 -2.0892 -0.3888
C 0.1627 1.2328 1.2613
S -0.9957 2.4107 0.8710
H -2.7029 3.1219 -1.2573
H 2.3147 -0.5170 0.1011
H 1.8384 -2.4690 1.5686
H 0.0947 -1.9548 1.6943
H -0.1533 -2.1205 -0.7945
H 1.5837 -2.6531 -0.9370
H 0.6621 1.2237 2.2152